Computed isomers (gas phase, 298.15 K)

**C11H18F2 (±1 kJ/mol)**

isomer	enthalpy above the lowest of these (kJ/mol)
C=C(CC)[C@@H]1C[C@H](C(F)F)C[C@H]1C	0
C=C(CC)[C@@H]1C[C@@H](C(F)F)C[C@H]1C	0
C=C(CC)[C@@H]1C[C@@H](C(F)F)C[C@@H]1C	5
C=C(CC)[C@@H]1C[C@H](C(F)F)C[C@@H]1C	5

**C6H10ClN (±1.5 kJ/mol)**

isomer	enthalpy above the lowest of these (kJ/mol)
Cl[C@@H]1N[C@H]2CCC[C@@H]12	0
C=C(/C=C/CN)CCl	46
NC[C@@H]1C=C(CCl)C1	87
CC#C[C@@H](Cl)CCN	98
Cl[C@@H]1N[C@H]1C1CCC1	117
CN(C)[C@@H]1C=C1CCl	223

**C8H10O3 (±0.9 kJ/mol)**

isomer	enthalpy above the lowest of these (kJ/mol)
C=CC[C@@H](C=O)/C=C\C(=O)O	0
C=CC[C@@H](C=O)/C=C/C(=O)O	1

**C11H12O (±2 kJ/mol)**

isomer	enthalpy above the lowest of these (kJ/mol)
CC(=O)/C=C/c1ccc(C)cc1	0
CC(=O)/C=C/Cc1ccccc1	21
C/C=C/C(=O)Cc1ccccc1	23
C/C=C/C=C/C=C/c1ccco1	147
CC#C\C=C/C=C/C=C/[C@@H]1CO1	368
C#CC/C=C/C=C\C=C\[C@@H]1CO1	407

**C14H26N4O6 (±1.4 kJ/mol)**

isomer	enthalpy above the lowest of these (kJ/mol)
C[C@@H]1[C@@H](N(C)[C@H]2CCC[C@](CO)(NCCO)C2)C1([N+](=O)[O-])[N+](=O)[O-]	0
C[C@@H]1[C@@H](N(C)[C@@H]2CCC[C@](CO)(NCCO)C2)C1([N+](=O)[O-])[N+](=O)[O-]	6
C[C@@H]1[C@@H](N(C)[C@H]2CCC[C@@](CO)(NCCO)C2)C1([N+](=O)[O-])[N+](=O)[O-]	18
C[C@@H]1[C@@H](N(C)[C@@H]2CCC[C@@](CO)(NCCO)C2)C1([N+](=O)[O-])[N+](=O)[O-]	18

**C10H16O4 (±1 kJ/mol)**

isomer	enthalpy above the lowest of these (kJ/mol)
CC(=O)O[C@@H]1COC(=O)[C@H]1C(C)(C)C	0
CC(=O)O[C@@H]1COC(=O)[C@@H]1C(C)(C)C	3

**C8H14O3S (±0.9 kJ/mol)**

isomer	enthalpy above the lowest of these (kJ/mol)
C[S@@](=O)[C@H]1CC[C@H](C(=O)O)CC1	0
C[S@@](=O)[C@H]1CC[C@@H](C(=O)O)CC1	3

**C8H7NO5 (±1 kJ/mol)**

isomer	enthalpy above the lowest of these (kJ/mol)
O=C1OC[C@@H](c2ccco2)[C@@H]1[N+](=O)[O-]	0
O=C1OC[C@@H](c2ccco2)[C@H]1[N+](=O)[O-]	4